## Computed bonds broken and formed (isolated molecules, 298.15 K, bond dissociation enthalpies in kJ/mol, from a machine-learned potential, ±1.9 kJ/mol)

FC(F)(F)C1C=N1 + ammonia (N) -> NF + FC(F)C1C=N1: ΔH 262.4 kJ/mol
  broken: F-C in FC(F)(F)C1C=N1 521.1, N-H in ammonia (N) 448.6
  formed: F-N in NF 291.8, C-H in FC(F)C1C=N1 415.5

N#CCC1C=N1 + hydrogen fluoride (F) -> N#CCF + C1=NC1: ΔH 87.3 kJ/mol
  broken: C-C in N#CCC1C=N1 361.8, F-H in hydrogen fluoride (F) 570.3
  formed: C-F in N#CCF 412.9, C-H in C1=NC1 431.9